Isomers, computed (isolated molecules, 298.15 K)

C5H10OSi (±0.014 eV):

isomer: ΔH relative to the lowest isomer listed (eV)
C=C(/C=C/[SiH3])CO: 0.000
COCC#CC[SiH3]: 1.055
C=COCC(=C)[SiH3]: 0.424

C9H12OS2 (±0.01 eV):

C[S@](=O)[C@@H]1CC[C@H]1c1cccs1: 0.000
C[S@](=O)[C@@H]1CC[C@@H]1c1cccs1: 0.160
C[S@](=O)[C@H]1CC[C@@H]1c1cccs1: 0.031
C[S@](=O)[C@H]1CC[C@H]1c1cccs1: 0.112

C12H12FOP (±0.03 eV):

C[P@](CO)c1cccc2cccc(F)c12: 0.000
CP(C)c1ccc(-c2ccc(F)cc2)o1: 0.195

C10H16OS (±0.01 eV):

C[S@](=O)C1=CCC[C@@H]1C1CCC1: 0.033
C[S@](=O)C1=CCC[C@H]1C1CCC1: 0.000

C5H9NO2Si (±0.008 eV):

C[C@H]1C(=O)NC(=O)[C@@H]1[SiH3]: 0.000
C[C@H]1C(=O)NC(=O)[C@H]1[SiH3]: 0.045

C12H17N3O5S (±0.013 eV):

O=S(=O)(c1cnccn1)[C@H]1CCN[C@@H]2OCCCO[C@H]2O1: 0.036
O=S(=O)(c1cnccn1)[C@H]1CCN[C@@H]2OCCCO[C@@H]2O1: 0.059
O=S(=O)(c1cnccn1)[C@H]1CCN[C@H]2OCCCO[C@@H]2O1: 0.000
O=S(=O)(c1cnccn1)[C@H]1CCN[C@H]2OCCCO[C@H]2O1: 0.048

C5H8BrNO (±0.016 eV):

C=CCC(=O)NCBr: 0.000
C=CCC/C(Br)=N/O: 1.867

C6H12O3 (±0.008 eV):

C=C[C@H](O)[C@@H](O)COC: 0.027
C=C[C@H](O)[C@H](O)COC: 0.000